Electron affinities of radicals, calculated (gas phase, 298.15 K, machine-learned potential, ±1.9 kJ/mol)

radical	anion	electron affinity (kJ/mol)
[O]P(=O)(O)OC=CBr	O=P([O-])(O)OC=CBr	470